# Tautomers, computed (isolated molecules, 298.15 K, ±2 kJ/mol)

tautomer A	tautomer B	ΔH (A to B) (kJ/mol)	ΔG (A to B) (kJ/mol)
CC(O)=CCC(C)OC(=O)CBr	CC(=O)CCC(C)OC(=O)CBr	-41.9	-44.2
CC(=O)CCC(C)OC(O)=CBr	CC(=O)CCC(C)OC(=O)CBr	-100.5	-100.8
C=C(O)CCC(C)OC(O)=CBr	CC(=O)CCC(C)OC(=O)CBr	-154.7	-156.1
C=C(O)CCC(C)OC(=O)CBr	CC(=O)CCC(C)OC(=O)CBr	-48.9	-51.2
CN(C)CCC=N	CN(C)CC=CN	-5.7	-3.7
O=CCOC(O)=C(O)Cc1ccccc1	O=CCOC(=O)C(O)Cc1ccccc1	-110.1	-104.3
O=C(OC=CO)C(O)Cc1ccccc1	O=CCOC(=O)C(O)Cc1ccccc1	-24.5	-24.3
O=CCOC(O)C(=O)Cc1ccccc1	O=CCOC(=O)C(O)Cc1ccccc1	-58.3	-55.8
O=C(Cc1ccccc1)C(O)OC=CO	O=CCOC(=O)C(O)Cc1ccccc1	-80.7	-78.3
N#CC=CCC(=O)C[SiH3]	N#CCC=CC(=O)C[SiH3]	2.4	1.9
N#CCC=CC(O)=C[SiH3]	N#CCC=CC(=O)C[SiH3]	-30.1	-31.3
N#CC=CC=C(O)C[SiH3]	N#CCC=CC(=O)C[SiH3]	-21.5	-22.5
N#CC=CCC(O)=C[SiH3]	N#CCC=CC(=O)C[SiH3]	-39.9	-40.3
C=C(O)c1ncccc1CO	CC(=O)c1ncccc1CO	-50.3	-52.6
C=Cc1cc(SC)n[nH]1	C=Cc1cc(SC)[nH]n1	0.0	-0.1
CC=C1C=C(SC)N=N1	C=Cc1cc(SC)[nH]n1	-77.8	-77.4
C=C(O)Nc1cccc(NC[N+](=O)[O-])c1	CC(=O)Nc1cccc(NC[N+](=O)[O-])c1	-103.8	-106.0
CC(=O)Nc1cccc(NC=[N+]([O-])O)c1	CC(=O)Nc1cccc(NC[N+](=O)[O-])c1	-40.6	-36.9
C=C(O)Nc1cccc(NC=[N+]([O-])O)c1	CC(=O)Nc1cccc(NC[N+](=O)[O-])c1	-152.2	-151.8
CC(O)=Nc1cccc(NC[N+](=O)[O-])c1	CC(=O)Nc1cccc(NC[N+](=O)[O-])c1	-39.8	-43.0